Tautomeric equilibria, calculated (isolated molecules, 298.15 K, ±0.6 kcal/mol)

tautomer A,tautomer B,ΔH (A to B) (kcal/mol),ΔG (A to B) (kcal/mol)
N=C1C=CC(=CCc2ccccc2)C=C1,Nc1ccc(C=Cc2ccccc2)cc1,-20.8,-21.3
C=C(O)C1CC=C(O)C(=C(O)O)C1,CC(=O)C1CCC(=O)C(C(=O)O)C1,-36.8,-37.1
C=C(O)C1CCC(O)=C(C(=O)O)C1,CC(=O)C1CCC(=O)C(C(=O)O)C1,-7.8,-8.5
CC(=O)C1CC=C(O)C(C(=O)O)C1,CC(=O)C1CCC(=O)C(C(=O)O)C1,-8.6,-8.4